# Calculated reaction thermochemistry (gas phase, 298.15 K, ±0.7 kcal/mol)

reaction: type; heat of reaction (kcal/mol); ΔG (kcal/mol)
O=S(=O)(O)Cc1ccccc1 + chlorine, ClCl -> O=S(=O)(O)C(Cl)c1ccccc1 + hydrogen chloride, Cl: chlorination of a saturated carbon; -23.5; -22.8